Isomers, calculated (gas phase, 298.15 K, ±0.3 kcal/mol)

C15H21NO2S

isomer                                                        enthalpy above the lowest of these (kcal/mol)
C#C[C@@H]1[C@@H](NC(=O)[C@@H]2CCOC[C@H]3S[C@@H]3C2)C[C@@H]1C  6.6
C#C[C@@H]1[C@@H](C)C[C@H]1NC(=O)[C@@H]1CCOC[C@H]2S[C@@H]2C1   3.9
C#C[C@@H]1[C@@H](C)C[C@H]1NC(=O)[C@H]1CCOC[C@@H]2S[C@@H]2C1   0.7
C#C[C@@H]1[C@@H](C)C[C@H]1NC(=O)[C@H]1CCOC[C@H]2S[C@H]2C1     0.0

C9H15N7O2S2

isomer                                           enthalpy above the lowest of these (kcal/mol)
Cn1nnc(N(C#N)S(=O)(=O)[C@@H]2CSC[C@@H](CN)C2)n1  1.0
Cn1nnc(N(C#N)S(=O)(=O)[C@@H]2CSC[C@H](CN)C2)n1   0.0

C5H9F3O4S

isomer                                 enthalpy above the lowest of these (kcal/mol)
CS(=O)(=O)[C@@H](O)[C@@H](O)CC(F)(F)F  1.5
CS(=O)(=O)[C@@H](O)[C@H](O)CC(F)(F)F   0.0